## Bonds broken and formed, calculated (gas phase, 298.15 K, bond dissociation enthalpies in kJ/mol, from a machine-learned potential, ±1.9 kJ/mol)

CC(=O)c1cc2cccc([N+](=O)[O-])c2[nH]1 + S (hydrogen sulfide) -> O=[N+]([O-])c1cccc2cc(S)[nH]c12 + CC=O (acetaldehyde); broken C-C in CC(=O)c1cc2cccc([N+](=O)[O-])c2[nH]1 449.6, S-H in S (hydrogen sulfide) 380.5; formed C-S in O=[N+]([O-])c1cccc2cc(S)[nH]c12 395.8, C-H in CC=O (acetaldehyde) 372.9; ΔH 830.1 - 768.7 = 61.4 kJ/mol

C=CCC1C=N1 + F (hydrogen fluoride) -> FC1C=N1 + C=CC (propene); broken C-C in C=CCC1C=N1 331.7, F-H in F (hydrogen fluoride) 570.3; formed C-F in FC1C=N1 504.2, C-H in C=CC (propene) 365.6; ΔH 902.0 - 869.8 = 32.2 kJ/mol

Brc1cnns1 + ClCl (chlorine) -> Cl (hydrogen chloride) + Clc1nnsc1Br; broken H-C in Brc1cnns1 493.0, Cl-Cl in ClCl (chlorine) 242.0; formed H-Cl in Cl (hydrogen chloride) 431.1, C-Cl in Clc1nnsc1Br 411.1; ΔH 735.0 - 842.2 = -107.2 kJ/mol